## Reaction enthalpies from bond strengths, computed (isolated molecules, 298.15 K, bond dissociation enthalpies in kJ/mol, ±2 kJ/mol)

NC(=O)N1CCC(S)CC1=O + hydrogen sulfide, S -> NS + O=CN1CCC(S)CC1=O: ΔH 128.7 kJ/mol
  broken: N-C in NC(=O)N1CCC(S)CC1=O 433.9, S-H in hydrogen sulfide, S 380.5
  formed: N-S in NS 278.6, C-H in O=CN1CCC(S)CC1=O 407.1